**Isomers, calculated (gas phase, 298.15 K)**

**C15H26BrClO3 (±1.3 kJ/mol)**

| isomer | relative enthalpy (kJ/mol) |
| --- | --- |
| COC(=O)[C@H](Cl)[C@@H](C)[C@]1(O)C[C@@H](Br)C[C@H](C(C)(C)C)C1 | 0.0 |
| COC(=O)[C@H](Cl)[C@H](C)[C@]1(O)C[C@@H](Br)C[C@H](C(C)(C)C)C1 | 0.8 |
| COC(=O)[C@H](Cl)[C@H](C)[C@@]1(O)C[C@H](Br)C[C@@H](C(C)(C)C)C1 | 7.5 |

**C11H9F5O (±3 kJ/mol)**

| isomer | relative enthalpy (kJ/mol) |
| --- | --- |
| O/C(=C\c1ccc(C(F)(F)F)cc1)CC(F)F | 0.0 |
| O[C@H](/C=C/C(F)F)c1ccc(C(F)(F)F)cc1 | 43.1 |